## Calculated heats of reaction (gas phase, 298.15 K, ±0.6 kcal/mol)

| reaction | type | heat of reaction (kcal/mol) | Gibbs energy of reaction (kcal/mol) |
| --- | --- | --- | --- |
| C#Cc1[nH]ncc1F + C -> C#C + Cc1[nH]ncc1F | exchange of groups with methane | 5.6 | 5.0 |
| C#Cc1[nH]ncc1F + ClCl -> C#Cc1[nH]nc(Cl)c1F + Cl | chlorination of the aromatic ring | -25.7 | -25.3 |
| C#Cc1[nH]ncc1F + O[N+](=O)[O-] -> C#Cc1[nH]nc([N+](=O)[O-])c1F + O | nitration of the aromatic ring with nitric acid | -21.6 | -20.4 |
| C#Cc1[nH]ncc1F + [H][H] -> C=Cc1[nH]ncc1F | hydrogenation of the C#C bond to C=C | -42.9 | -34.3 |